Conformers (computed, gas phase, atoms numbered as in the SMILES, hydrogens last, machine-learned potential, ±0.1 kcal/mol)

O=S(=O)(c1cncc2snnc12)[C@@H]1N[C@@H]2CN[C@@H]2[C@H](/C=N/O)O1:

conformer: shape | ΔE (kcal/mol)
- 1: O1-S2-C4-C5 115°; O1-S2-C13-N14 -86°; C18-C19-C20-N21 116°; C20-N21-O22-H35 -179° | 0.00
- 2: O1-S2-C4-C5 114°; O1-S2-C13-N14 -87°; C18-C19-C20-N21 16°; C20-N21-O22-H35 178° | 0.43
- 3: O1-S2-C4-C5 114°; O1-S2-C13-N14 -86°; C18-C19-C20-N21 123°; C20-N21-O22-H35 180° | 2.44
- 4: O1-S2-C4-C5 -148°; O1-S2-C13-N14 -52°; C18-C19-C20-N21 112°; C20-N21-O22-H35 -178° | 2.98
- 5: O1-S2-C4-C5 10°; O1-S2-C13-N14 -145°; C18-C19-C20-N21 120°; C20-N21-O22-H35 -179° | 3.15

O=S(=O)(c1cncc2snnc12)[C@@H]1N[C@@H]2CN[C@@H]2[C@H](/C=N\O)O1:

- 1: O1-S2-C4-C5 -16°; O1-S2-C13-N14 47°; C18-C19-C20-N21 76°; C20-N21-O22-H35 176° | 0.00
- 2: O1-S2-C4-C5 6°; O1-S2-C13-N14 -154°; C18-C19-C20-N21 75°; C20-N21-O22-H35 176°; hydrogen bond N14-H···N11 2.12 Å | 1.01
- 3: O1-S2-C4-C5 -119°; O1-S2-C13-N14 -172°; C18-C19-C20-N21 74°; C20-N21-O22-H35 176° | 1.23
- 4: O1-S2-C4-C5 116°; O1-S2-C13-N14 -87°; C18-C19-C20-N21 161°; C20-N21-O22-H35 -176° | 3.09

O=S(=O)(c1cnccn1)[C@@H]1CC[C@@H](F)CO1:

- 1: O1-S2-C4-C5 -10°; O1-S2-C10-C11 63°; S2 on C10 equatorial; F14 on C13 equatorial | 0.00
- 2: O1-S2-C4-C5 -11°; O1-S2-C10-C11 68° | 1.05
- 3: O1-S2-C4-C5 -1°; O1-S2-C10-C11 -168°; S2 on C10 equatorial; F14 on C13 equatorial | 1.25
- 4: O1-S2-C4-C5 -17°; O1-S2-C10-C11 -74°; S2 on C10 equatorial; F14 on C13 equatorial | 2.94
- 5: O1-S2-C4-C5 119°; O1-S2-C10-C11 -67° | 3.31